Calculated conformers (gas phase, atoms numbered as in the SMILES, hydrogens last, machine-learned potential, ±0.4 kJ/mol)

C=C[C@@H]1C[C@@H]2CSCS[C@@H]2[C@@H](C)C[C@@H]1C#Cc1nn[nH]c1C(F)F:

| conformer | shape | ΔE (kJ/mol) |
| --- | --- | --- |
| 1 | C1-C2-C3-C4 -121°; N20-C21-C22-F23 54° | 0.0 |
| 2 | C1-C2-C3-C4 11°; N20-C21-C22-F23 66° | 3.5 |
| 3 | C1-C2-C3-C4 10°; N20-C21-C22-F23 54° | 3.5 |
| 4 | C1-C2-C3-C4 -121°; N20-C21-C22-F23 -60°; C4 on C5 axial; C11 on C10 equatorial | 5.1 |
| 5 | C1-C2-C3-C4 -122°; N20-C21-C22-F23 -42°; C4 on C5 axial; C11 on C10 equatorial | 5.4 |

C=C[C@@H]1C[C@H]2CSCS[C@@H]2[C@@H](C)C[C@@H]1C#Cc1nn[nH]c1C(F)F:

| conformer | shape | ΔE (kJ/mol) |
| --- | --- | --- |
| 1 | C1-C2-C3-C4 -6°; N20-C21-C22-F23 71° | 0.0 |
| 2 | C1-C2-C3-C4 -133°; N20-C21-C22-F23 68° | 3.2 |
| 3 | C1-C2-C3-C4 -136°; N20-C21-C22-F23 69° | 3.2 |
| 4 | C1-C2-C3-C4 -123°; N20-C21-C22-F23 72° | 3.2 |
| 5 | C1-C2-C3-C4 -119°; N20-C21-C22-F23 58° | 3.7 |

C[C@@]1(F)CNCN[C@H]1/N=C(/c1ccc(CO)c(C(N)=O)n1)C(F)F:

| conformer | shape | ΔE (kJ/mol) |
| --- | --- | --- |
| 1 | N7-C8-N9-C10 -146°; N9-C10-C11-C12 11°; C13-C14-C15-O16 112°; C14-C15-O16-H39 74°; C14-C17-C18-N19 -171°; C1 on C2 axial; F3 on C2 equatorial; N9 on C8 equatorial; hydrogen bond O16-H···O20 1.90 Å | 0.0 |
| 2 | N7-C8-N9-C10 -161°; N9-C10-C11-C12 -25°; C13-C14-C15-O16 108°; C14-C15-O16-H39 74°; C14-C17-C18-N19 -162°; C1 on C2 axial; F3 on C2 equatorial; N9 on C8 equatorial; hydrogen bond O16-H···O20 1.91 Å | 9.3 |
| 3 | N7-C8-N9-C10 -64°; N9-C10-C11-C12 -164°; C13-C14-C15-O16 -112°; C14-C15-O16-H39 -74°; C14-C17-C18-N19 172°; C1 on C2 axial; F3 on C2 equatorial; N9 on C8 equatorial; hydrogen bond O16-H···O20 1.90 Å | 10.9 |
| 4 | N7-C8-N9-C10 -154°; N9-C10-C11-C12 10°; C13-C14-C15-O16 -1°; C14-C15-O16-H39 -179°; C14-C17-C18-N19 180°; C1 on C2 axial; F3 on C2 equatorial; N9 on C8 equatorial | 12.0 |
| 5 | N7-C8-N9-C10 -64°; N9-C10-C11-C12 12°; C13-C14-C15-O16 -2°; C14-C15-O16-H39 179°; C14-C17-C18-N19 -174°; C1 on C2 axial; F3 on C2 equatorial; N9 on C8 equatorial | 17.6 |

CCC[C@@H](CN)C(=O)NCC(C)(C)C:

| conformer | shape | ΔE (kJ/mol) |
| --- | --- | --- |
| 1 | C1-C2-C3-C4 -60°; C2-C3-C4-C5 178°; C3-C4-C5-N6 56°; C4-C5-N6-H25 168°; C3-C4-C7-O8 99°; hydrogen bond N9-H···N6 2.04 Å | 0.0 |
| 2 | C1-C2-C3-C4 61°; C2-C3-C4-C5 57°; C3-C4-C5-N6 55°; C4-C5-N6-H25 -69°; C3-C4-C7-O8 85°; hydrogen bond N9-H···N6 2.03 Å | 1.5 |
| 3 | C1-C2-C3-C4 180°; C2-C3-C4-C5 175°; C3-C4-C5-N6 -177°; C4-C5-N6-H25 169°; C3-C4-C7-O8 -42° | 2.1 |
| 4 | C1-C2-C3-C4 -178°; C2-C3-C4-C5 175°; C3-C4-C5-N6 178°; C4-C5-N6-H25 -65°; C3-C4-C7-O8 -63° | 5.2 |